Calculated conformers of O=C1NC(=O)[C@H](CCO)[C@@H]1[SiH3] (isolated molecules, atoms numbered as in the SMILES, hydrogens last, ±0.1 kcal/mol):

conformer: shape | ΔE (kcal/mol)
1: C4-C6-C7-C8 67°; C6-C7-C8-O9 -83°; C7-C8-O9-H18 58°; hydrogen bond O9-H···O5 1.87 Å | 0.00
2: C4-C6-C7-C8 91°; C6-C7-C8-O9 -48°; C7-C8-O9-H18 -28°; hydrogen bond O9-H···O5 1.95 Å | 1.06
3: C4-C6-C7-C8 73°; C6-C7-C8-O9 63°; C7-C8-O9-H18 -169° | 1.15
4: C4-C6-C7-C8 153°; C6-C7-C8-O9 56°; C7-C8-O9-H18 180° | 1.34